# Acidities, computed (isolated molecules, 298.15 K, ±0.6 kcal/mol)

## COC(=O)CNS(=O)(=O)c1cccc(C(C)=O)c1

ion formed: atom | deprotonation enthalpy (kcal/mol)
COC(=O)C[N-]S(=O)(=O)c1cccc(C(C)=O)c1: N | 335.6
COC(=O)[CH-]NS(=O)(=O)c1cccc(C(C)=O)c1: C | 344.6
[CH2-]C(=O)c1cccc(S(=O)(=O)NCC(=O)OC)c1: C | 350.7

## NCc1cccc(CO)c1

NCc1cccc(C[O-])c1: O | 367.1
[NH-]Cc1cccc(CO)c1: N | 387.8

## OB(O)C=CC=NBr

[O-]B(O)C=CC=NBr: O | 341.7

## C#Cc1cccc(C(=O)Cc2ccccc2)c1

C#Cc1cccc(C(=O)[CH-]c2ccccc2)c1: C | 342.4
[C-]#Cc1cccc(C(=O)Cc2ccccc2)c1: C | 365.3

## CC(=O)NCNS(=O)(=O)c1cccc(CO)c1

CC(=O)NC[N-]S(=O)(=O)c1cccc(CO)c1: N | 330.3
CC(=O)[N-]CNS(=O)(=O)c1cccc(CO)c1: N | 334.0
[CH2-]C(=O)NCNS(=O)(=O)c1cccc(CO)c1: C | 351.0
CC(=O)NCNS(=O)(=O)c1cccc(C[O-])c1: O | 359.1

## OCCC1CCCC1Oc1cnn[nH]1

OCCC1CCCC1Oc1cnn[n-]1: N | 335.8

## Cc1cc(S(=O)(=O)C2CCCCC2)ccc1C(N)=O

Cc1cc(S(=O)(=O)C2CCCCC2)ccc1C([NH-])=O: N | 345.9
Cc1cc(S(=O)(=O)[C-]2CCCCC2)ccc1C(N)=O: C | 360.6

## COC(=O)COC=CN(C)C

COC(=O)[CH-]OC=CN(C)C: C | 368.2

## CCc1ccnc(CN)n1

CCc1ccnc(C[NH-])n1: N | 390.8

## CC(C)CSc1cc(O)c[nH]1

CC(C)CSc1cc(O)c[n-]1: N | 349.3
CC(C)CSc1cc([O-])c[nH]1: O | 355.7